Calculated enthalpies of isomers (gas phase, 298.15 K)

C3H5NO4 (±0.18 kcal/mol):

isomer                relative enthalpy (kcal/mol)
O=[N+]([O-])O/C=C/CO  0.0
O=[N+]([O-])O/C=C\CO  0.4

C16H28N2S (±0.3 kcal/mol):

isomer                                                relative enthalpy (kcal/mol)
CC[C@@H]1CCCC[C@@H]1/C=C\[C@@H]1C[C@H]2SCN[C@H]2CN1   2.7
CC[C@@H]1CCCC[C@@H]1/C=C/[C@H]1C[C@H]2SCN[C@H]2CN1    5.0
CC[C@@H]1CCCC[C@@H]1/C=C\[C@@H]1C[C@@H]2SCN[C@H]2CN1  1.9
CC[C@@H]1CCCC[C@@H]1/C=C/[C@H]1C[C@H]2SCN[C@@H]2CN1   0.0

C20H23NOS (±1 kcal/mol):

isomer                                                 relative enthalpy (kcal/mol)
c1cc(CS[C@@H]2CC[C@@H]3COC[C@H]4CC[C@@]342)c2cccnc2c1  22.5
CS[C@@H]1[C@@H]2CC[C@@H]2CC[C@H]1C(=O)Nc1cccc2ccccc12  0.0

C11H15BrN2O (±0.7 kcal/mol):

isomer                          relative enthalpy (kcal/mol)
CC(=O)N[C@@H](Br)CCc1ccc(N)cc1  1.3
CC(=O)Nc1cc(Br)cc(C(C)(C)C)n1   0.0

C17H20O3 (±0.3 kcal/mol):

isomer                                  relative enthalpy (kcal/mol)
CCOc1ccccc1[C@@H](O)[C@H](CO)c1ccccc1   0.0
CCOc1ccccc1[C@@H](O)[C@@H](CO)c1ccccc1  0.4

C10H13NO4 (±0.7 kcal/mol):

isomer                            relative enthalpy (kcal/mol)
COCN(C(=O)O)c1ccc(OC)cc1          16.3
COc1ccc([C@@](N)(O)CC(=O)O)cc1    0.0
COC(C)(OC)c1ccc([N+](=O)[O-])cc1  85.1

C10H15F3N4O3S (±0.3 kcal/mol):

isomer                                       relative enthalpy (kcal/mol)
CS[C@@]1(NCc2cnon2)CC[C@](O)(OC(F)(F)F)CN1   0.0
CS[C@@]1(NCc2cnon2)CC[C@@](O)(OC(F)(F)F)CN1  3.6

C8H8O3 (±0.5 kcal/mol):

isomer                     relative enthalpy (kcal/mol)
C#CCC(=O)CC(=O)[C@@H]1CO1  27.0
C#CCC(=O)CC(=O)C(C)=O      0.0
C#CC(=O)CCC(=O)C(C)=O      1.2
C#CC(=O)CCC(=O)[C@@H]1CO1  26.8